# Computed reaction thermochemistry (gas phase, 298.15 K, machine-learned potential, ±0.03 eV)

reaction: type, reaction enthalpy (eV)
COC(=O)N(OC(C)=O)C(=O)O + ClCl → COC(=O)N(OC(=O)CCl)C(=O)O + Cl: chlorination of a saturated carbon, -0.918
COC(=O)N(OC(C)=O)C(=O)O + CN → CNC(=O)N(OC(C)=O)C(=O)OC + O: condensation of the acid with methylamine, -0.392
COC(=O)N(OC(C)=O)C(=O)O + O → CC(=O)ON(C(=O)O)C(=O)O + CO: hydrolysis of the C(=O)-O bond, 0.241
COC(=O)N(OC(C)=O)C(=O)O + O → CC(=O)ONC(=O)O + COC(=O)O: hydrolysis of the C(=O)-N bond, -0.006
COC(=O)N(OC(F)(F)F)C(=O)O + O → COC(=O)O + O=C(O)NOC(F)(F)F: hydrolysis of the C(=O)-N bond, -0.123
COC(=O)N(OC(F)(F)F)C(=O)O + O → COC(=O)NOC(F)(F)F + O=C(O)O: hydrolysis of the C(=O)-N bond, -0.141
COC(=O)N(OC(F)(F)F)C(=O)O + CO → COC(=O)N(OC(F)(F)F)C(=O)OC + O: esterification with methanol, -0.008
COC(=O)N(OC(F)(F)F)C(=O)O + ClCl → O=C(O)N(OC(F)(F)F)C(=O)OCCl + Cl: chlorination of a saturated carbon, -1.137
COC(=O)N(Oc1ccccc1)C(=O)O + ClCl → COC(=O)N(Oc1cccc(Cl)c1)C(=O)O + Cl: chlorination of the aromatic ring, -1.250
COC(=O)N(Oc1ccccc1)C(=O)O + ClCl → COC(=O)N(Oc1ccccc1Cl)C(=O)O + Cl: chlorination of the aromatic ring, -1.159
COC(=O)N(Oc1ccccc1)C(=O)O + O → COC(=O)NOc1ccccc1 + O=C(O)O: hydrolysis of the C(=O)-N bond, -0.010
COC(=O)N(Oc1ccccc1)C(=O)O + CO → COC(=O)N(Oc1ccccc1)C(=O)OC + O: esterification with methanol, 0.026
COC(=O)N(S)C(=O)O + CN → CNC(=O)N(S)C(=O)OC + O: condensation of the acid with methylamine, -0.383
COC(=O)N(S)C(=O)O + ClCl → O=C(O)N(S)C(=O)OCCl + Cl: chlorination of a saturated carbon, -1.082
COC(=O)N(S)C(=O)O + O → COC(=O)O + O=C(O)NS: hydrolysis of the C(=O)-N bond, -0.080
COC(=O)N(S)C(=O)O + CO → COC(=O)N(S)C(=O)OC + O: esterification with methanol, 0.086
COCN(C(=O)O)[N+](=O)[O-] + ClCl → COC(Cl)N(C(=O)O)[N+](=O)[O-] + Cl: chlorination of a saturated carbon, -1.007
COCN(C(=O)O)[N+](=O)[O-] + O → COCN[N+](=O)[O-] + O=C(O)O: hydrolysis of the C(=O)-N bond, -0.196
COCN(C(=O)O)[N+](=O)[O-] + CO → COCN(C(=O)OC)[N+](=O)[O-] + O: esterification with methanol, -0.066
COCN(C(=O)O)[N+](=O)[O-] + CN → CNC(=O)N(COC)[N+](=O)[O-] + O: condensation of the acid with methylamine, -0.418
COCN(Cc1ccccc1)C(=O)O + ClCl → COCN(C(=O)O)C(Cl)c1ccccc1 + Cl: chlorination of a saturated carbon, -1.197
COCN(Cc1ccccc1)C(=O)O + CN → CNC(=O)N(COC)Cc1ccccc1 + O: condensation of the acid with methylamine, -0.243
COCN(Cc1ccccc1)C(=O)O + O[N+](=O)[O-] → COCN(Cc1ccccc1[N+](=O)[O-])C(=O)O + O: nitration of the aromatic ring with nitric acid, -1.233
COCN(Cc1ccccc1)C(=O)O + O → COCNCc1ccccc1 + O=C(O)O: hydrolysis of the C(=O)-N bond, 0.388
CON(CC(=O)O)C(=O)O + O → CONCC(=O)O + O=C(O)O: hydrolysis of the C(=O)-N bond, 0.110
CON(CC(=O)O)C(=O)O + ClCl → CON(C(=O)O)C(Cl)C(=O)O + Cl: chlorination of a saturated carbon, -1.048
CON(CC(=O)O)C(=O)O + CO → COC(=O)CN(OC)C(=O)O + O: esterification with methanol, -0.219
CON(CC(=O)O)C(=O)O + ClCl → O=C(O)CN(OCCl)C(=O)O + Cl: chlorination of a saturated carbon, -1.290
COc1ccc(N([SiH3])C(=O)O)cc1 + O[N+](=O)[O-] → COc1ccc(N([SiH3])C(=O)O)cc1[N+](=O)[O-] + O: nitration of the aromatic ring with nitric acid, -1.042
COc1ccc(N([SiH3])C(=O)O)cc1 + ClCl → COc1ccc(N([SiH3])C(=O)O)cc1Cl + Cl: chlorination of the aromatic ring, -1.183
COc1ccc(N([SiH3])C(=O)O)cc1 + O → COc1ccc(N[SiH3])cc1 + O=C(O)O: hydrolysis of the C(=O)-N bond, 0.171
COc1ccc(N([SiH3])C(=O)O)cc1 + CO → COC(=O)N([SiH3])c1ccc(OC)cc1 + O: esterification with methanol, -0.200